Calculated dissociation curves of C=CC[SiH3] and Nc1ccccc1 (aniline), Si···C (isolated molecules, molecules kept rigid in the shapes that they have in contact, zero with the same shapes far apart, machine-learned potential, ±0.4 kJ/mol)

distance (Å): energy (kJ/mol)
- 3.12: -11
- 3.32: -20
- 3.52: -22
- 3.72: -21
- 3.92: -19
- 4.22: -15
- 4.52: -11
- 5.02: -7
- 5.52: -4
- 6.52: -2
- 7.52: -1
- 9.52: 0